Bond lengths and angles (computed, isolated molecules, atoms numbered as in the SMILES, hydrogens last)

CS(=O)(=O)[C@@]12NCC[C@H]1CCC[C@H]2CCCc1ccccc1

| bond | length (Å) |
| --- | --- |
| C1-S2 | 1.779 |
| S2=O3 | 1.439 |
| S2=O4 | 1.440 |
| S2-C5 | 1.873 |
| C5-N6 | 1.438 |
| N6-C7 | 1.478 |
| C7-C8 | 1.545 |
| C8-C9 | 1.530 |
| C9-C10 | 1.515 |
| C10-C11 | 1.532 |
| C11-C12 | 1.533 |
| C12-C13 | 1.539 |
| C13-C14 | 1.527 |
| C14-C15 | 1.523 |
| C15-C16 | 1.533 |
| C16-C17 | 1.505 |
| C17:C18 | 1.394 |
| C18:C19 | 1.392 |
| C19:C20 | 1.390 |
| C20:C21 | 1.392 |
| C21:C22 | 1.390 |
| C9-C5 | 1.532 |
| C22:C17 | 1.396 |
| C13-C5 | 1.537 |

| angle | value (degrees) |
| --- | --- |
| C1-S2-O3 | 106.6 |
| C1-S2-O4 | 105.7 |
| C1-S2-C5 | 104.8 |
| O3-S2-O4 | 118.4 |
| O3-S2-C5 | 111.7 |
| O4-S2-C5 | 108.7 |
| S2-C5-N6 | 109.4 |
| S2-C5-C9 | 110.6 |
| S2-C5-C13 | 112.0 |
| N6-C5-C9 | 100.3 |
| N6-C5-C13 | 115.2 |
| C9-C5-C13 | 108.8 |
| C5-N6-C7 | 109.0 |
| N6-C7-C8 | 104.8 |

C=C[C@@H](OC(=O)CSC)OC(F)(F)F

| bond | length (Å) |
| --- | --- |
| C1=C2 | 1.329 |
| C2-C3 | 1.487 |
| C3-O4 | 1.428 |
| O4-C5 | 1.350 |
| C5=O6 | 1.205 |
| C5-C7 | 1.500 |
| C7-S8 | 1.809 |
| S8-C9 | 1.801 |
| C3-O10 | 1.414 |
| O10-C11 | 1.347 |
| C11-F12 | 1.334 |
| C11-F13 | 1.318 |
| C11-F14 | 1.336 |

| angle | value (degrees) |
| --- | --- |
| C1-C2-C3 | 121.7 |
| C2-C3-O4 | 109.9 |
| C2-C3-O10 | 108.3 |
| O4-C3-O10 | 105.7 |
| C3-O4-C5 | 115.5 |
| O4-C5-O6 | 124.0 |
| O4-C5-C7 | 111.2 |
| O6-C5-C7 | 124.8 |
| C5-C7-S8 | 109.7 |
| C7-S8-C9 | 99.5 |
| C3-O10-C11 | 115.6 |
| O10-C11-F12 | 112.8 |
| O10-C11-F13 | 108.0 |
| O10-C11-F14 | 112.0 |

COc1cc(NC(C)=O)cc(Cl)c1OCCO

| bond | length (Å) |
| --- | --- |
| C1-O2 | 1.422 |
| O2-C3 | 1.357 |
| C3:C4 | 1.389 |
| C4:C5 | 1.396 |
| C5-N6 | 1.406 |
| N6-C7 | 1.370 |
| C7-C8 | 1.510 |
| C7=O9 | 1.216 |
| C5:C10 | 1.390 |
| C10:C11 | 1.388 |
| C11-Cl12 | 1.726 |
| C11:C13 | 1.389 |
| C13-O14 | 1.358 |
| O14-C15 | 1.440 |
| C15-C16 | 1.507 |
| C16-O17 | 1.410 |
| C13:C3 | 1.405 |

| angle | value (degrees) |
| --- | --- |
| C1-O2-C3 | 117.0 |
| O2-C3-C4 | 123.3 |
| O2-C3-C13 | 115.3 |
| C4-C3-C13 | 121.4 |
| C3-C4-C5 | 119.2 |
| C4-C5-N6 | 122.5 |
| C4-C5-C10 | 120.5 |
| N6-C5-C10 | 117.1 |
| C5-N6-C7 | 128.6 |
| N6-C7-C8 | 114.4 |
| N6-C7-O9 | 124.0 |
| C8-C7-O9 | 121.6 |
| C5-C10-C11 | 119.2 |
| C10-C11-Cl12 | 119.1 |

c1ccc(CS[C@@H]2C[C@H]3CNCO[C@H]3C2)cc1

| bond | length (Å) |
| --- | --- |
| C1:C2 | 1.393 |
| C2:C3 | 1.388 |
| C3:C4 | 1.396 |
| C4-C5 | 1.501 |
| C5-S6 | 1.815 |
| S6-C7 | 1.805 |
| C7-C8 | 1.547 |
| C8-C9 | 1.538 |
| C9-C10 | 1.527 |
| C10-N11 | 1.460 |
| N11-C12 | 1.434 |
| C12-O13 | 1.422 |
| O13-C14 | 1.422 |
| C14-C15 | 1.513 |
| C4:C16 | 1.392 |
| C16:C17 | 1.393 |
| C17:C1 | 1.388 |
| C15-C7 | 1.537 |
| C14-C9 | 1.531 |

| angle | value (degrees) |
| --- | --- |
| C2-C1-C17 | 119.7 |
| C1-C2-C3 | 120.2 |
| C2-C3-C4 | 120.5 |
| C3-C4-C5 | 120.8 |
| C3-C4-C16 | 118.9 |
| C5-C4-C16 | 120.3 |
| C4-C5-S6 | 113.5 |
| C5-S6-C7 | 99.9 |
| S6-C7-C8 | 114.9 |
| S6-C7-C15 | 109.3 |
| C8-C7-C15 | 105.7 |
| C7-C8-C9 | 106.1 |
| C8-C9-C10 | 115.0 |
| C8-C9-C14 | 103.6 |

CS[C@@H]1C[C@@H]1C(=O)O

| bond | length (Å) |
| --- | --- |
| C1-S2 | 1.805 |
| S2-C3 | 1.770 |
| C3-C4 | 1.497 |
| C4-C5 | 1.499 |
| C5-C6 | 1.485 |
| C6=O7 | 1.206 |
| C6-O8 | 1.345 |
| C5-C3 | 1.521 |

| angle | value (degrees) |
| --- | --- |
| C1-S2-C3 | 98.8 |
| S2-C3-C4 | 119.1 |
| S2-C3-C5 | 121.1 |
| C4-C3-C5 | 59.6 |
| C3-C4-C5 | 61.0 |
| C4-C5-C6 | 121.7 |
| C4-C5-C3 | 59.4 |
| C6-C5-C3 | 118.7 |
| C5-C6-O7 | 123.6 |
| C5-C6-O8 | 113.8 |
| O7-C6-O8 | 122.6 |